**Bonds broken and formed, calculated (gas phase, 298.15 K, bond dissociation enthalpies in kcal/mol, ±0.5 kcal/mol)**

CSCC=CCS(C)(=O)=O + chloromethane, CCl -> methane, C + CSC(Cl)C=CCS(C)(=O)=O: ΔH -3.2 kcal/mol
  broken: H-C in CSCC=CCS(C)(=O)=O 82.3, C-Cl in chloromethane, CCl 83.6
  formed: H-C in methane, C 104.7, C-Cl in CSC(Cl)C=CCS(C)(=O)=O 64.4

CSCC=CCSC + hydrogen bromide, Br -> bromomethane, CBr + CSCC=CCS: ΔH 4.4 kcal/mol
  broken: C-S in CSCC=CCSC 74.9, Br-H in hydrogen bromide, Br 87.2
  formed: C-Br in bromomethane, CBr 70.2, S-H in CSCC=CCS 87.5

CSCC=CC[N+](=O)[O-] + chlorine, ClCl -> CSCCl + O=[N+]([O-])CC=CCl: ΔH -17.6 kcal/mol
  broken: C-C in CSCC=CC[N+](=O)[O-] 95.5, Cl-Cl in chlorine, ClCl 57.8
  formed: C-Cl in CSCCl 76.0, C-Cl in O=[N+]([O-])CC=CCl 94.9